Vibrations of CCO[C@H]1CC[C@H]2C[C@@H](C)O[C@@H]21, C10H18O2, calculated (isolated molecules, harmonic)

Harmonic vibrations (cm^-1): 51, 51, 72, 91, 163, 176, 239, 250, 268, 291, 338, 372, 423, 458, 494, 538, 586, 638, 670, 780, 821, 826, 895, 901, 915, 924, 944, 986, 1026, 1034, 1048, 1072, 1118, 1134, 1143, 1156, 1160, 1169, 1184, 1189, 1200, 1211, 1246, 1266, 1282, 1308, 1311, 1314, 1323, 1350, 1353, 1382, 1384, 1404, 1412, 1418, 1428, 1451, 1491, 1491, 1492, 1500, 1505, 1508, 1514, 1535, 2946, 2990, 2995, 3007, 3035, 3039, 3043, 3044, 3048, 3052, 3075, 3109, 3110, 3114, 3128, 3128, 3129, 3133
Zero-point energy: 7.365 eV
Entropy at 298.15 K (vibrations below 60 cm^-1 counted as 60): 458.2 J/(mol K)
Rotational constants (GHz): 1.321, 0.662, 0.471